**Calculated isomers (gas phase, 298.15 K, ±0.3 kcal/mol)**

C16H28BrN5Si:

| isomer | enthalpy above the lowest of these (kcal/mol) |
| --- | --- |
| C[C@H](CCc1ccn[nH]1)C[C@@](C)(C[Si](C)(C)C)c1nn[nH]c1Br | 0.0 |
| C[C@H](CCc1ccn[nH]1)C[C@](C)(C[Si](C)(C)C)c1nn[nH]c1Br | 1.8 |

C12H21Br:

| isomer | enthalpy above the lowest of these (kcal/mol) |
| --- | --- |
| CC(C)(C)[C@]1(Br)CC[C@@H]2CC[C@@H]2C1 | 0.0 |
| CC(C)(C)[C@]1(Br)CC[C@H]2CC[C@H]2C1 | 1.6 |
| CC(C)(C)[C@]1(Br)CC[C@H]2CC[C@@H]2C1 | 5.7 |
| CC(C)(C)[C@]1(Br)CC[C@@H]2CC[C@H]2C1 | 9.8 |